Conformers of Clc1ccc([C@H]2N[C@@H]2Oc2ccccc2)cc1, computed (gas phase, atoms numbered as in the SMILES, hydrogens last, from a machine-learned potential, ±0.1 kcal/mol)

{"conformer": "1", "shape": "C4-C5-C6-N7 -32°; N7-C8-O9-C10 -154°; C8-O9-C10-C11 6°", "relative_energy_kcal_per_mol": 0.00}
{"conformer": "2", "shape": "C4-C5-C6-N7 -119°; N7-C8-O9-C10 85°; C8-O9-C10-C11 169°", "relative_energy_kcal_per_mol": 1.12}
{"conformer": "3", "shape": "C4-C5-C6-N7 -130°; N7-C8-O9-C10 83°; C8-O9-C10-C11 171°", "relative_energy_kcal_per_mol": 1.12}
{"conformer": "4", "shape": "C4-C5-C6-N7 93°; N7-C8-O9-C10 84°; C8-O9-C10-C11 171°", "relative_energy_kcal_per_mol": 1.19}